Distorted molecules, computed positions (Å) and forces (eV/Å, ±0.009). Atoms in the order of the SMILES, hydrogens last

**N#C[C@H]1C=C1Cl**

Energy above the relaxed shape: 1.043 eV

atom x y z Fx Fy Fz
N1 -2.662 0.271 0.134 -0.191 -0.024 0.359
C2 -1.533 0.101 0.325 -2.345 0.508 -1.578
C3 -0.165 -0.081 0.355 0.619 -1.372 8.282
C4 0.738 -0.759 -0.525 1.078 -0.956 -2.053
C5 0.888 0.508 -0.345 1.729 1.315 -2.244
Cl6 1.611 1.964 -0.744 0.064 -0.028 0.118
H7 0.126 -0.281 1.606 -1.034 0.553 -2.955
H8 0.949 -1.689 -1.015 0.082 0.005 0.071

**O=P(O)(O)OC[C@H](O)OC(F)(F)F**

Energy above the relaxed shape: 2.795 eV

atom x y z Fx Fy Fz
O1 -0.027 0.410 -2.524 0.154 -1.207 0.663
P2 1.211 0.661 -1.780 0.363 6.514 -2.746
O3 2.402 -0.233 -1.567 2.246 0.543 -1.458
O4 2.075 1.852 -2.620 -2.832 0.023 -1.139
O5 1.010 1.351 -0.353 -0.959 -0.514 -0.884
C6 -0.335 1.156 0.137 4.391 -1.615 5.396
C7 -0.302 -0.319 0.777 1.774 2.821 -1.207
O8 0.017 -1.195 -0.214 3.464 -2.516 3.738
O9 -1.586 -0.502 1.221 -1.968 -0.374 1.184
C10 -1.698 -1.252 2.379 -4.519 -0.562 -4.919
F11 -1.117 -0.713 3.269 3.825 4.333 7.060
F12 -1.118 -2.373 2.190 -0.071 -3.454 -0.506
F13 -3.035 -1.347 2.772 1.930 -0.389 -1.451
H14 2.171 -1.021 -1.184 -0.619 -3.250 1.703
H15 1.482 2.347 -3.350 1.825 -2.057 2.821
H16 -0.371 1.846 0.999 -0.896 -0.038 -0.913
H17 -0.993 1.111 -0.606 -3.071 0.719 -2.741
H18 0.615 -0.379 1.460 -1.935 0.039 -0.075
H19 -0.402 -1.063 -0.980 -3.101 0.982 -4.526